# Electron affinities of radicals, computed (gas phase, 298.15 K, ±0.5 kcal/mol)

radical,anion,electron affinity (kcal/mol)
N#CN1CCN(C[NH])CC1,N#CN1CCN(C[NH-])CC1,34.6